Heats of reaction (computed, isolated molecules, 298.15 K, ±0.8 kcal/mol)

{"reaction": "NCc1cccc(CCC(N)=O)c1 + C ⇌ CC(N)=O + CCc1cccc(CN)c1", "heat_of_reaction_kcal_per_mol": 4.1, "gibbs_energy_of_reaction_kcal_per_mol": 0.2}